Electron affinities of radicals, computed (gas phase, 298.15 K, ±0.02 eV)

radical	anion	electron affinity (eV)
[CH2]C(=O)NCOCC(C)C	[CH2-]C(=O)NCOCC(C)C	1.811
CC(=O)[N]COCC(C)C	CC(=O)[N-]COCC(C)C	2.855
[CH2]C(=O)NCOCC(F)(F)F	[CH2-]C(=O)NCOCC(F)(F)F	2.095
CC(=O)[N]COCC(F)(F)F	CC(=O)[N-]COCC(F)(F)F	3.254
[CH2]C(=O)NCOCC(N)=O	[CH2-]C(=O)NCOCC(N)=O	2.302
CC(=O)[N]COCC(N)=O	CC(=O)[N-]COCC(N)=O	3.440
CC(=O)NCO[CH]C(N)=O	CC(=O)NCO[CH-]C(N)=O	1.970
CC(=O)NCOCC([NH])=O	CC(=O)NCOCC([NH-])=O	3.584